## Proton affinities, computed (gas phase, 298.15 K, from a machine-learned potential, ±1.9 kJ/mol)

### C=CN(C)CC1CC1

ion formed: atom | proton affinity (kJ/mol)
- C=C[NH+](C)CC1CC1: N | 937

### CC(=O)CCCCF

- CC(=[OH+])CCCCF: O | 858